Geometry, calculated (gas phase, Å, at the energy minimum):

28
C10H17N
C 0.9777 0.0198 -1.6705
H -0.5342 -3.0826 1.1094
H 1.7661 1.3970 0.5655
C -0.3026 -0.5002 0.4589
H -1.5577 -2.8092 -0.3167
H -0.0233 1.9070 -1.8360
C -1.4585 -2.6054 0.7449
N -1.4834 -1.1742 1.0087
H -1.1344 -0.3997 -1.5063
C 0.8983 1.5206 -1.3882
H -0.6894 -1.2819 2.9861
H -1.2899 1.3911 0.3430
H 0.7533 2.8113 0.3380
H 0.6103 -0.9115 0.9340
C -0.1960 -0.7271 -1.0486
H -2.4324 -1.5626 2.8189
C 2.9805 2.8026 -2.4557
H 1.0046 -0.1557 -2.7459
C 0.8290 1.7454 0.1228
C -0.3483 1.0011 0.7411
H -0.3481 1.1909 1.8128
H -2.3019 -3.0712 1.2504
H 1.9196 -0.3570 -1.2629
C 2.0280 2.2338 -1.9823
C -1.5985 -0.9720 2.4454
H 3.8146 3.3075 -2.8753
H -0.0818 -1.7865 -1.2704
H -1.8018 0.0685 2.6787
SMILES: C#C[C@H]1CC[C@H](N(C)C)CC1

24
C9H14O
H 0.6617 0.0623 2.5522
C -2.4499 -1.5262 1.9770
H 2.4599 -1.3913 -3.0912
H 1.9883 -0.5758 0.5588
C 0.5580 0.1274 -0.9052
H 1.0827 1.0865 -1.0400
H -1.4366 -0.6106 -0.9626
H -2.5213 1.4103 0.0010
C 0.4153 0.4803 1.5765
C 0.9107 -0.4391 0.4648
C -1.4440 1.2731 0.0880
C -1.8457 -0.5047 1.7618
H 0.9163 1.4493 1.5017
H 2.7169 0.2092 -2.3649
C -0.9367 0.3583 -1.0202
C 2.3105 -0.7936 -2.1965
H 2.8540 -1.2582 -1.3702
H -2.9859 -2.4214 2.1721
H 0.4431 -1.4220 0.5568
C -1.0974 0.7234 1.4791
H -1.1590 0.7826 -1.9991
H -1.3823 1.4635 2.2300
O 0.9227 -0.7424 -1.9622
H -0.9814 2.2591 -0.0077
SMILES: C#C[C@H]1CC[C@@H](OC)CC1

24
C9H14O
C -0.7513 -0.4922 0.7960
H 0.8928 0.2207 2.0103
C 1.1953 0.8716 -0.0195
C -0.9912 -0.9879 -0.6169
C -1.3815 -1.0640 3.0001
H -1.3508 0.4158 0.9630
H 1.2935 -1.0817 0.8973
H -0.6746 -0.3561 -2.6596
C 1.7733 2.1832 -3.2326
H -1.8057 -1.8937 3.5581
H -1.1054 0.9473 -1.5678
H 2.1015 2.9010 -3.9422
C 0.7203 -0.1563 1.0019
H 1.5442 -0.5408 -1.5910
H -2.0720 -0.2154 3.0396
C -0.5207 0.0274 -1.6514
H -0.4396 -0.7711 3.4697
H 0.6530 1.8116 0.1137
H -0.4510 -1.9301 -0.7412
C 1.4130 1.3563 -2.4320
H 2.2527 1.0926 0.1239
O -1.2030 -1.5071 1.6746
C 0.9587 0.3736 -1.4493
H -2.0514 -1.2047 -0.7445
SMILES: C#C[C@H]1CC[C@H](OC)CC1

22
C8H13Br
H 0.1763 0.5040 -1.4262
C 0.9889 -1.6272 -2.6648
H -1.1559 -1.3316 0.6093
Br -0.6841 -0.0120 3.2097
H -1.0172 2.1673 2.1366
H -1.7516 1.5758 -0.0995
H 1.3220 -2.5524 -3.1120
H -2.6422 0.6053 1.0664
H 0.9021 -0.7642 -3.3124
H 1.4160 1.6512 1.9382
C 1.2025 0.1206 0.4187
C 0.6929 -1.5441 -1.3686
H 0.7879 -2.4263 -0.7416
C -1.6578 0.7607 0.6268
H -1.8762 -0.7556 -0.8858
H 1.3044 -0.6959 1.1381
C 0.7287 1.3768 1.1391
C -0.6808 1.2377 1.6870
C -1.1758 -0.4934 -0.0920
H 0.7065 2.2107 0.4288
H 2.1890 0.2927 -0.0132
C 0.2244 -0.3002 -0.6823
SMILES: C=C[C@H]1CC[C@@H](Br)CC1

28
C10H16O2
C 0.3416 -1.1970 1.8994
H 0.6033 -2.7717 3.9857
H -1.4921 -0.7732 -1.7898
H 0.4286 1.3573 1.0071
H -1.4073 2.6076 -0.1286
H 1.9342 -3.0518 2.8535
C 0.8667 -3.1799 3.0135
H 1.7954 3.3204 -2.8597
O 1.0868 -0.6060 2.6397
C -0.5008 -0.3132 -1.7400
H 0.0073 -0.5427 -2.6775
C -0.6783 1.2056 -1.6043
H -2.3479 1.1300 -0.2563
H 1.4142 1.7335 -1.0793
H -1.3526 1.5407 -2.3964
C 0.6189 1.9369 -1.7883
C 0.2603 -0.9248 -0.5684
C -0.5679 0.9214 0.9247
H 0.0803 3.0521 -3.4937
H 1.2840 -0.5429 -0.5394
H 0.3238 -2.0064 -0.6864
C -0.4310 -0.5867 0.7593
H 0.5917 -4.2264 2.9499
C 0.8450 2.8153 -2.7647
H -1.0796 1.1485 1.8604
O 0.1250 -2.5228 1.9812
H -1.4215 -1.0508 0.7495
C -1.3282 1.5268 -0.2509
SMILES: C=C[C@H]1CC[C@@H](C(=O)OC)CC1

27
C10H16O
H -0.5261 -2.8608 -2.9915
H 2.4323 0.3271 0.4273
H 0.0879 1.4130 -1.1891
H 2.3453 0.4720 -1.3253
H 0.3701 1.1588 1.8357
C -1.4658 2.9947 2.0385
C 0.2293 -1.3488 0.7150
H -1.4886 -0.3070 -0.0770
H -0.8223 2.9460 2.9078
H -0.2186 -2.3419 0.6734
H -1.4920 -0.4606 1.6724
H -1.9518 2.2488 0.1466
C -0.2286 1.1221 0.9181
C 0.4375 -1.3718 -1.8118
H 1.1701 2.3479 -0.1722
H 0.8424 -1.3201 1.6193
H 1.9499 -1.8559 -0.4567
C -1.2901 2.1722 1.0052
C -0.8478 -0.2745 0.8118
C 1.1468 -1.1102 -0.4903
H 0.2284 -3.4989 -1.5034
C 1.7541 0.2880 -0.4295
H -1.2720 -2.5890 -1.4081
C -0.3243 -2.6691 -1.9423
O 0.4943 -0.5914 -2.7376
C 0.6915 1.3734 -0.2796
H -2.2519 3.7359 2.0433
SMILES: C=C[C@H]1CC[C@@H](C(C)=O)CC1